# Calculated conformers (isolated molecules, atoms numbered as in the SMILES, hydrogens last, ±0.004 eV)

## CCN1C=CCC1

{"conformer": "1", "shape": "C1-C2-N3-C4 -168°", "energy_above_the_lowest_ev": 0.000}
{"conformer": "2", "shape": "C1-C2-N3-C4 62°", "energy_above_the_lowest_ev": 0.057}

## COC(=O)N1C=CCC1

{"conformer": "1", "shape": "C1-O2-C3-O4 0°; O2-C3-N5-C6 -3°", "energy_above_the_lowest_ev": 0.000}
{"conformer": "2", "shape": "C1-O2-C3-O4 0°; O2-C3-N5-C6 -179°", "energy_above_the_lowest_ev": 0.004}